Enthalpies of isomers (calculated, gas phase, 298.15 K)

C5H9NO2 (±0.4 kcal/mol)

| isomer | relative enthalpy (kcal/mol) |
| --- | --- |
| CC(=O)C/C=[N+](/C)[O-] | 48.3 |
| C=CCN(C=O)CO | 16.7 |
| O=C1NC[C@@H]1CCO | 10.9 |
| N[C@@H](C(=O)O)C1CC1 | 9.6 |
| C/C=C/C(=O)OCN | 5.1 |
| C/N=C/CCC(=O)O | 0.0 |

C12H12F2O2 (±0.7 kcal/mol)

| isomer | relative enthalpy (kcal/mol) |
| --- | --- |
| COc1ccc(CC(=O)/C=C/C(F)F)cc1 | 39.1 |
| O=C(/C=C/[C@@H](O)Cc1ccccc1)C(F)F | 33.1 |
| Cc1ccc(CC(=O)/C=C(\O)C(F)F)cc1 | 16.1 |
| COC(=O)c1cccc2c1CC[C@@H]2C(F)F | 0.0 |

C4H6O3 (±0.3 kcal/mol)

| isomer | relative enthalpy (kcal/mol) |
| --- | --- |
| C=C[C@@H]1COOO1 | 144.4 |
| C=CCC(=O)OO | 71.9 |
| O[C@@H]1O[C@@H]1[C@@H]1CO1 | 62.8 |
| CC(=O)O[C@@H]1CO1 | 30.6 |
| CC(=O)[C@@H](O)C=O | 18.7 |
| C=CCOC(=O)O | 10.5 |
| O=C(O)C/C=C\O | 7.5 |
| CCC(=O)C(=O)O | 0.0 |

C9H7N3S (±0.6 kcal/mol)

| isomer | relative enthalpy (kcal/mol) |
| --- | --- |
| Nc1ncc(C#Cc2cccs2)[nH]1 | 40.0 |
| c1nnc2c3c(ccc2n1)CCS3 | 25.6 |
| N#CCc1cc(-c2cccs2)n[nH]1 | 24.2 |
| C(=N\c1ncsn1)/c1ccccc1 | 14.5 |
| CSc1ccc2nc(C#N)[nH]c2c1 | 8.6 |
| CSc1nc2ccc(C#N)cc2[nH]1 | 0.0 |

C7H12FP (±0.4 kcal/mol)

| isomer | relative enthalpy (kcal/mol) |
| --- | --- |
| CC#C[C@@H](F)CP(C)C | 26.2 |
| C#CC[C@@H](F)CP(C)C | 26.1 |
| CP(C)/C=C/[C@@H]1C[C@H]1F | 24.5 |
| CP(C)/C=C/C=C/CF | 13.4 |
| CP(C)[C@@H]1CCC=C1F | 0.0 |

C8H18N4 (±0.2 kcal/mol)

| isomer | relative enthalpy (kcal/mol) |
| --- | --- |
| NN[C@@H]1C[C@H]2CCC[C@]2(N)CN1 | 1.7 |
| NN[C@@H]1C[C@H]2CCC[C@@]2(N)CN1 | 1.5 |
| NN[C@@H]1C[C@@H]2CCC[C@]2(N)CN1 | 0.6 |
| NN[C@@H]1C[C@@H]2CCC[C@@]2(N)CN1 | 0.0 |

C10H17BBrClN4O2 (±0.3 kcal/mol)

| isomer | relative enthalpy (kcal/mol) |
| --- | --- |
| C=C[C@@H](B(O)OCCl)[C@](C)(c1ncn[nH]1)[C@@H](Br)CN | 3.3 |
| C=C[C@@H](B(O)OCCl)[C@@](C)(c1ncn[nH]1)[C@H](Br)CN | 2.2 |
| C=C[C@@H](B(O)OCCl)[C@@](C)(c1ncn[nH]1)[C@@H](Br)CN | 0.3 |
| C=C[C@@H](B(O)OCCl)[C@](C)(c1ncn[nH]1)[C@H](Br)CN | 0.0 |

C6H10OS (±0.18 kcal/mol)

| isomer | relative enthalpy (kcal/mol) |
| --- | --- |
| CS/C=C/CC(C)=O | 1.4 |
| CS/C=C\CC(C)=O | 0.0 |